## Proton affinities, calculated (isolated molecules, 298.15 K, machine-learned potential, ±0.6 kcal/mol)

### CS(=O)(=O)c1ccc2nc(C3CC3)[nH]c2c1

ion formed	atom	proton affinity (kcal/mol)
CS(=O)(=O)c1ccc2[nH+]c(C3CC3)[nH]c2c1	N	225.6
CS(=O)(=[OH+])c1ccc2nc(C3CC3)[nH]c2c1	O	204.7

### CSCC(O)(O)C(C)(C)C

ion formed	atom	proton affinity (kcal/mol)
C[SH+]CC(O)(O)C(C)(C)C	S	205.5
CSCC(O)([OH2+])C(C)(C)C	O	199.8

### CNC1CCCC(OC)C1

ion formed	atom	proton affinity (kcal/mol)
C[NH2+]C1CCCC(OC)C1	N	239.5

### CN(C)CC(C)(C)N1CC2NCNC(NN)CC2C(NO)(NO)C1

ion formed	atom	proton affinity (kcal/mol)
CN(C)CC(C)(C)N1CC2[NH2+]CNC(NN)CC2C(NO)(NO)C1	N	245.9
CN(C)CC(C)(C)N1CC2NC[NH2+]C(NN)CC2C(NO)(NO)C1	N	243.8
CN(C)CC(C)(C)[NH+]1CC2NCNC(NN)CC2C(NO)(NO)C1	N	242.0
C[NH+](C)CC(C)(C)N1CC2NCNC(NN)CC2C(NO)(NO)C1	N	238.7
CN(C)CC(C)(C)N1CC2NCNC(N[NH3+])CC2C(NO)(NO)C1	N	235.9
CN(C)CC(C)(C)N1CC2NCNC([NH2+]N)CC2C(NO)(NO)C1	N	235.7
CN(C)CC(C)(C)N1CC2NCNC(NN)CC2C(NO)([NH2+]O)C1	N	228.2